**Computed deprotonation enthalpies (isolated molecules, 298.15 K, from a machine-learned potential, ±2 kJ/mol)**

C#CC1NC1c1ccc([N+](=O)[O-])cc1

| ion formed | atom | deprotonation enthalpy (kJ/mol) |
| --- | --- | --- |
| C#CC1[N-]C1c1ccc([N+](=O)[O-])cc1 | N | 1508 |
| [C-]#CC1NC1c1ccc([N+](=O)[O-])cc1 | C | 1519 |

O=C(Nc1ccc2nc[nH]c2c1)c1ccccc1

| ion formed | atom | deprotonation enthalpy (kJ/mol) |
| --- | --- | --- |
| O=C(Nc1ccc2nc[n-]c2c1)c1ccccc1 | N | 1415 |
| O=C([N-]c1ccc2nc[nH]c2c1)c1ccccc1 | N | 1425 |

CC(CS)CS(C)(=O)=O

| ion formed | atom | deprotonation enthalpy (kJ/mol) |
| --- | --- | --- |
| CC(C[S-])CS(C)(=O)=O | S | 1418 |
| CC([CH-]S(C)(=O)=O)CS | C | 1508 |
| [CH2-]S(=O)(=O)CC(C)CS | C | 1509 |